Computed effects of one substituent (gas phase, 298.15 K, ±0.02 eV):

**Bond dissociation enthalpy**

| substituent | molecule | product | bond dissociation enthalpy (eV) |
| --- | --- | --- | --- |
| tert-butyl | CN(C)c1cscc1C(C)(C)C | CN(C)c1cs[c]c1C(C)(C)C + [H] | 5.052 |
| isopropyl | CC(C)c1cscc1N(C)C | CC(C)c1[c]scc1N(C)C + [H] | 5.061 |
| ethyl | CCc1cscc1N(C)C | CCc1[c]scc1N(C)C + [H] | 5.081 |
| H | CN(C)c1ccsc1 | CN(C)c1c[c]sc1 + [H] | 5.089 |
| methoxy | COc1cscc1N(C)C | COc1[c]scc1N(C)C + [H] | 5.109 |
| methoxycarbonyl | COC(=O)c1cscc1N(C)C | COC(=O)c1[c]scc1N(C)C + [H] | 5.115 |
| ethynyl | C#Cc1cscc1N(C)C | C#Cc1[c]scc1N(C)C + [H] | 5.130 |
| hydroxy | CN(C)c1cscc1O | CN(C)c1cs[c]c1O + [H] | 5.174 |

| substituent | molecule | product | bond dissociation enthalpy (eV) |
| --- | --- | --- | --- |
| aminomethyl | CC(=O)C(CN)NC(=O)c1ccccc1 | CC(=O)C(CN)NC(=O)c1c[c]ccc1 + [H] | 4.888 |
| isopropyl | CC(=O)C(NC(=O)c1ccccc1)C(C)C | CC(=O)C(NC(=O)c1c[c]ccc1)C(C)C + [H] | 4.889 |
| tert-butyl | CC(=O)C(NC(=O)c1ccccc1)C(C)(C)C | CC(=O)C(NC(=O)c1c[c]ccc1)C(C)(C)C + [H] | 4.894 |
| acetamido | CC(=O)NC(NC(=O)c1ccccc1)C(C)=O | CC(=O)NC(NC(=O)c1c[c]ccc1)C(C)=O + [H] | 4.894 |
| formyl | CC(=O)C(C=O)NC(=O)c1ccccc1 | CC(=O)C(C=O)NC(=O)c1c[c]ccc1 + [H] | 4.898 |
| cyano | CC(=O)C(C#N)NC(=O)c1ccccc1 | CC(=O)C(C#N)NC(=O)c1c[c]ccc1 + [H] | 4.900 |
| nitro | CC(=O)C(NC(=O)c1ccccc1)[N+](=O)[O-] | CC(=O)C(NC(=O)c1c[c]ccc1)[N+](=O)[O-] + [H] | 4.904 |
| carboxy | CC(=O)C(NC(=O)c1ccccc1)C(=O)O | CC(=O)C(NC(=O)c1c[c]ccc1)C(=O)O + [H] | 4.908 |

**Proton affinity**

| substituent | molecule | product | proton affinity (eV) |
| --- | --- | --- | --- |
| fluoro | O=C(NCO)OCF | O=C(NCO)[OH+]CF | 7.629 |
| bromo | O=C(NCO)OCBr | O=C(NCO)[OH+]CBr | 7.720 |
| chloro | O=C(NCO)OCCl | O=C(NCO)[OH+]CCl | 7.787 |
| mercapto | O=C(NCO)OCS | O=C(NCO)[OH+]CS | 7.976 |
| methyl | CCOC(=O)NCO | CC[OH+]C(=O)NCO | 8.107 |
| ethyl | CCCOC(=O)NCO | CCC[OH+]C(=O)NCO | 8.155 |
| acetyl | CC(=O)COC(=O)NCO | CC(=O)C[OH+]C(=O)NCO | 8.208 |
| phenyl | O=C(NCO)OCc1ccccc1 | O=C(NCO)[OH+]Cc1ccccc1 | 8.271 |